Calculated conformers (isolated molecules, atoms numbered as in the SMILES, hydrogens last, machine-learned potential, ±0.004 eV):

CCO[C@]12CCC[C@]13NCC[C@H]3CC2:

conformer	shape	ΔE (eV)
1	C1-C2-O3-C4 -171°; C2-O3-C4-C5 -56°	0.000
2	C1-C2-O3-C4 119°; C2-O3-C4-C5 -64°	0.078
3	C1-C2-O3-C4 164°; C2-O3-C4-C5 47°	0.080
4	C1-C2-O3-C4 -68°; C2-O3-C4-C5 -41°	0.089

CCO[C@]12CCC[C@]13NCC[C@@H]3CC2:

conformer	shape	ΔE (eV)
1	C1-C2-O3-C4 177°; C2-O3-C4-C5 -69°	0.000
2	C1-C2-O3-C4 168°; C2-O3-C4-C5 -68°; hydrogen bond N9-H···O3 2.07 Å	0.092
3	C1-C2-O3-C4 173°; C2-O3-C4-C5 -74°	0.101
4	C1-C2-O3-C4 153°; C2-O3-C4-C5 53°	0.133
5	C1-C2-O3-C4 157°; C2-O3-C4-C5 36°	0.155

CCO[C@]12CCC[C@@]13NCC[C@H]3CC2:

conformer	shape	ΔE (eV)
1	C1-C2-O3-C4 164°; C2-O3-C4-C5 -82°	0.000
2	C1-C2-O3-C4 160°; C2-O3-C4-C5 -82°	0.008
3	C1-C2-O3-C4 -163°; C2-O3-C4-C5 -61°	0.054
4	C1-C2-O3-C4 179°; C2-O3-C4-C5 -70°	0.063
5	C1-C2-O3-C4 -62°; C2-O3-C4-C5 -44°	0.129